Computed conformers (gas phase, atoms numbered as in the SMILES, hydrogens last, machine-learned potential, ±0.004 eV):

**CC(=O)/C=C/[N+](=O)[O-]**

{"conformer": "1", "shape": "C1-C2-C4-C5 175°; C4-C5-N6-O7 -3°", "delta_e_ev": 0.000}
{"conformer": "2", "shape": "C1-C2-C4-C5 0°; C4-C5-N6-O7 0°", "delta_e_ev": 0.003}

**CP(C)N(CCl)c1cc(Cl)cc(Br)c1OC(F)(F)F**

{"conformer": "1", "shape": "C1-P2-N4-C5 -155°; P2-N4-C5-Cl6 -76°; P2-N4-C7-C8 86°; C12-C14-O15-C16 95°; C14-O15-C16-F17 -52°", "delta_e_ev": 0.000}
{"conformer": "2", "shape": "C1-P2-N4-C5 45°; P2-N4-C5-Cl6 -88°; P2-N4-C7-C8 117°; C12-C14-O15-C16 94°; C14-O15-C16-F17 -179°", "delta_e_ev": 0.062}
{"conformer": "3", "shape": "C1-P2-N4-C5 41°; P2-N4-C5-Cl6 -91°; P2-N4-C7-C8 47°; C12-C14-O15-C16 -106°; C14-O15-C16-F17 -119°", "delta_e_ev": 0.067}
{"conformer": "4", "shape": "C1-P2-N4-C5 42°; P2-N4-C5-Cl6 132°; P2-N4-C7-C8 127°; C12-C14-O15-C16 92°; C14-O15-C16-F17 67°", "delta_e_ev": 0.205}
{"conformer": "5", "shape": "C1-P2-N4-C5 -47°; P2-N4-C5-Cl6 -59°; P2-N4-C7-C8 64°; C12-C14-O15-C16 96°; C14-O15-C16-F17 -150°", "delta_e_ev": 0.208}

**CN(c1ccccc1)c1cccc(/C=N/O)c1**

{"conformer": "1", "shape": "C1-N2-C3-C4 112°; C1-N2-C9-C10 172°; C12-C13-C14-N15 -180°; C14-N15-O16-H30 180°", "delta_e_ev": 0.000}
{"conformer": "2", "shape": "C1-N2-C3-C4 67°; C1-N2-C9-C10 5°; C12-C13-C14-N15 0°; C14-N15-O16-H30 180°", "delta_e_ev": 0.015}
{"conformer": "3", "shape": "C1-N2-C3-C4 113°; C1-N2-C9-C10 -3°; C12-C13-C14-N15 -176°; C14-N15-O16-H30 -180°", "delta_e_ev": 0.025}
{"conformer": "4", "shape": "C1-N2-C3-C4 111°; C1-N2-C9-C10 174°; C12-C13-C14-N15 -1°; C14-N15-O16-H30 179°", "delta_e_ev": 0.027}

**CN(c1ccccc1)c1cccc(/C=N\O)c1**

{"conformer": "1", "shape": "C1-N2-C3-C4 -109°; C1-N2-C9-C10 -174°; C12-C13-C14-N15 180°; C14-N15-O16-H30 180°", "delta_e_ev": 0.000}
{"conformer": "2", "shape": "C1-N2-C3-C4 65°; C1-N2-C9-C10 3°; C12-C13-C14-N15 170°; C14-N15-O16-H30 -179°", "delta_e_ev": 0.013}
{"conformer": "3", "shape": "C1-N2-C3-C4 -110°; C1-N2-C9-C10 2°; C12-C13-C14-N15 2°; C14-N15-O16-H30 180°", "delta_e_ev": 0.019}
{"conformer": "4", "shape": "C1-N2-C3-C4 -6°; C1-N2-C9-C10 112°; C12-C13-C14-N15 -2°; C14-N15-O16-H30 -180°", "delta_e_ev": 0.028}

**CN(C)[C@@H]1[C@@H]2SCC[C@@H]2[C@@H]2CN[C@H](C(F)(F)F)C[C@@]21C(=O)O**

{"conformer": "1", "shape": "C1-N2-C4-C5 180°; N12-C13-C14-F15 -63°; C18-C19-C20-O21 4°; C19-C20-O22-H43 -179°; C9 on C10 axial; C14 on C13 equatorial; C20 on C19 axial; C4 on C19 equatorial", "delta_e_ev": 0.000}
{"conformer": "2", "shape": "C1-N2-C4-C5 -77°; N12-C13-C14-F15 176°; C18-C19-C20-O21 94°; C19-C20-O22-H43 -9°; C9 on C10 axial; C14 on C13 equatorial; C20 on C19 axial; C4 on C19 equatorial; hydrogen bond O22-H···N2 1.75 Å", "delta_e_ev": 0.026}
{"conformer": "3", "shape": "C1-N2-C4-C5 -47°; N12-C13-C14-F15 -62°; C18-C19-C20-O21 179°; C19-C20-O22-H43 179°", "delta_e_ev": 0.100}

**CN(C)[C@@H]1[C@@H]2SCC[C@@H]2[C@H]2CN[C@H](C(F)(F)F)C[C@@]21C(=O)O**

{"conformer": "1", "shape": "C1-N2-C4-C5 55°; N12-C13-C14-F15 174°; C18-C19-C20-O21 136°; C19-C20-O22-H43 -177°; C9 on C10 equatorial; C14 on C13 equatorial; C20 on C19 axial; C4 on C19 equatorial", "delta_e_ev": 0.000}
{"conformer": "2", "shape": "C1-N2-C4-C5 -81°; N12-C13-C14-F15 -65°; C18-C19-C20-O21 136°; C19-C20-O22-H43 -177°; C9 on C10 equatorial; C14 on C13 equatorial; C20 on C19 axial; C4 on C19 equatorial", "delta_e_ev": 0.037}
{"conformer": "3", "shape": "C1-N2-C4-C5 -157°; N12-C13-C14-F15 -59°; C18-C19-C20-O21 135°; C19-C20-O22-H43 -177°; C9 on C10 equatorial; C14 on C13 equatorial; C20 on C19 axial; C4 on C19 equatorial", "delta_e_ev": 0.038}
{"conformer": "4", "shape": "C1-N2-C4-C5 68°; N12-C13-C14-F15 62°; C18-C19-C20-O21 129°; C19-C20-O22-H43 -178°; C9 on C10 equatorial; C14 on C13 equatorial; C20 on C19 axial; C4 on C19 equatorial", "delta_e_ev": 0.086}